# Computed acidities (isolated molecules, 298.15 K, ±0.6 kcal/mol)

## N#CC1CC(=O)N(C=O)C1

| ion formed | atom | deprotonation enthalpy (kcal/mol) |
| --- | --- | --- |
| N#CC1[CH-]C(=O)N(C=O)C1 | C | 343.6 |
| N#C[C-]1CC(=O)N(C=O)C1 | C | 355.5 |

## CC(=O)Oc1cscc1O

| ion formed | atom | deprotonation enthalpy (kcal/mol) |
| --- | --- | --- |
| CC(=O)Oc1cscc1[O-] | O | 340.4 |
| [CH2-]C(=O)Oc1cscc1O | C | 348.6 |

## C=CCC(O)CC(=O)CC(N)=O

| ion formed | atom | deprotonation enthalpy (kcal/mol) |
| --- | --- | --- |
| C=CCC(O)CC(=O)[CH-]C(N)=O | C | 336.2 |
| C=CCC(O)[CH-]C(=O)CC(N)=O | C | 340.5 |
| C=CCC([O-])CC(=O)CC(N)=O | O | 342.8 |
| C=CCC(O)CC(=O)CC([NH-])=O | N | 344.0 |

## N#Cc1ccc(CSC(=O)CC2CO2)cc1

| ion formed | atom | deprotonation enthalpy (kcal/mol) |
| --- | --- | --- |
| N#Cc1ccc(CSC(=O)[CH-]C2CO2)cc1 | C | 341.0 |

## CS(=O)(=O)C1CC(=O)N(C(N)=O)C1

| ion formed | atom | deprotonation enthalpy (kcal/mol) |
| --- | --- | --- |
| CS(=O)(=O)C1[CH-]C(=O)N(C(N)=O)C1 | C | 339.5 |
| CS(=O)(=O)C1CC(=O)N(C([NH-])=O)C1 | N | 349.0 |
| [CH2-]S(=O)(=O)C1CC(=O)N(C(N)=O)C1 | C | 353.2 |
| CS(=O)(=O)[C-]1CC(=O)N(C(N)=O)C1 | C | 354.1 |

## Cc1cccc(S(=O)(=O)NCN)c1

| ion formed | atom | deprotonation enthalpy (kcal/mol) |
| --- | --- | --- |
| Cc1cccc(S(=O)(=O)[N-]CN)c1 | N | 340.9 |